Calculated heats of reaction (gas phase, 298.15 K, ±0.4 to 1 kcal/mol):

reaction: type | ΔH (kcal/mol)
C=CC(=O)OC + C → C=C + COC(C)=O: exchange of groups with methane | 4.7
C=CC(=O)OC + BrBr → COC(=O)C(Br)CBr: addition of bromine to the C=C bond | -24.9
C=CC(=O)OC + O → COC(=O)C(C)O: addition of water to the C=C bond | -11.8
C=CC(=O)OC + [H][H] → CCC(=O)OC: hydrogenation of the C=C bond | -30.5
FC(F)(F)c1ccc(-c2cncs2)cc1 + O[N+](=O)[O-] → O=[N+]([O-])c1cc(-c2cncs2)ccc1C(F)(F)F + O: nitration of the aromatic ring with nitric acid | -21.4
FC(F)(F)c1ccc(-c2cncs2)cc1 + C → Cc1ccc(-c2cncs2)cc1 + FC(F)F: exchange of groups with methane | 4.8
FC(F)(F)c1ccc(-c2cncs2)cc1 + O[N+](=O)[O-] → O=[N+]([O-])c1ncc(-c2ccc(C(F)(F)F)cc2)s1 + O: nitration of the aromatic ring with nitric acid | -23.3
FC(F)(F)c1ccc(-c2cncs2)cc1 + ClCl → FC(F)(F)c1ccc(-c2cnc(Cl)s2)cc1 + Cl: chlorination of the aromatic ring | -26.7
CS(=O)(=O)CC(CN)C1CCC1 + ClCl → CS(=O)(=O)CC(Cl)(CN)C1CCC1 + Cl: chlorination of a saturated carbon | -31.9
CS(=O)(=O)CC(CN)C1CCC1 + [H][H] → CCC(C)C(CN)CS(C)(=O)=O: opening of the four-membered ring with hydrogen | -31.0
CS(=O)(=O)CC(CN)C1CCC1 + [H][H] → CCCCC(CN)CS(C)(=O)=O: opening of the four-membered ring with hydrogen | -32.6
CS(=O)(=O)CC(CN)C1CCC1 + C → CCS(C)(=O)=O + NCCC1CCC1: exchange of groups with methane | 5.9